Calculated electron affinities of radicals (isolated molecules, 298.15 K, ±2 kJ/mol):

{"radical": "NCC(C[O])C(F)(F)F", "anion": "NCC(C[O-])C(F)(F)F", "electron_affinity_kj_per_mol": 244}